## Conformers of COC(=O)C[Si](C)(C)c1cccc2c(NO)cccc12 (calculated, isolated molecules, atoms numbered as in the SMILES, hydrogens last, machine-learned potential, ±0.004 eV)

conformer	shape	ΔE (eV)
1	C1-O2-C3-O4 -6°; O2-C3-C5-Si6 -100°; C3-C5-Si6-C7 164°; C5-Si6-C9-C10 -115°; C13-C14-N15-O16 -169°	0.000
2	C1-O2-C3-O4 -1°; O2-C3-C5-Si6 -88°; C3-C5-Si6-C7 -6°; C5-Si6-C9-C10 -124°; C13-C14-N15-O16 168°	0.007
3	C1-O2-C3-O4 -2°; O2-C3-C5-Si6 -83°; C3-C5-Si6-C7 49°; C5-Si6-C9-C10 4°; C13-C14-N15-O16 -167°	0.037
4	C1-O2-C3-O4 -2°; O2-C3-C5-Si6 -109°; C3-C5-Si6-C7 -168°; C5-Si6-C9-C10 1°; C13-C14-N15-O16 -168°	0.057